Relaxed molecules, calculated positions (Å). Atoms in the order of the SMILES, hydrogens last

atom  x (Å)   y (Å)   z (Å)
C1    1.322   1.608   0.758
C2    1.196   0.097   0.935
C3    0.953   -0.170  2.421
C4    2.511   -0.528  0.467
N5    0.056   -0.453  0.128
C6    -0.158  -1.791  0.203
O7    0.478   -2.594  0.857
O8    -1.209  -2.210  -0.554
C9    -0.787  0.399   -0.703
C10   -0.983  0.165   -2.217
C11   -2.393  0.783   -2.049
C12   -2.322  0.477   -0.533
H13   2.160   1.935   1.373
H14   0.435   2.142   1.100
H15   1.539   1.890   -0.271
H16   1.772   0.255   3.003
H17   0.896   -1.233  2.627
H18   0.025   0.307   2.738
H19   2.677   -0.300  -0.587
H20   3.336   -0.106  1.041
H21   2.507   -1.605  0.602
H22   -1.231  -3.161  -0.400
H23   -0.414  1.407   -0.593
H24   -0.281  0.663   -2.883
H25   -1.042  -0.889  -2.464
H26   -2.390  1.854   -2.246
H27   -3.202  0.321   -2.606
H28   -2.698  1.228   0.159
H29   -2.756  -0.489  -0.305

SMILES: CC(C)(C)N(C(=O)O)C1CCC1


atom  x (Å)   y (Å)   z (Å)
C1    2.347   -2.566  -2.425
O2    1.095   -1.912  -2.169
C3    1.205   -0.648  -1.767
O4    2.247   -0.081  -1.556
C5    -0.151  -0.003  -1.617
C6    -0.576  0.680   -2.917
O7    -0.401  0.304   -4.034
O8    -1.216  1.834   -2.615
C9    -1.295  2.014   -1.193
C10   -0.187  1.138   -0.608
C11   -0.387  0.722   0.820
C12   0.605   0.975   1.766
C13   0.451   0.577   3.086
C14   -0.713  -0.086  3.475
C15   -0.881  -0.507  4.836
N16   -1.020  -0.848  5.934
C17   -1.716  -0.347  2.539
C18   -1.547  0.055   1.224
H19   2.944   -2.599  -1.517
H20   2.892   -2.032  -3.198
H21   2.088   -3.565  -2.755
H22   -0.895  -0.772  -1.400
H23   -2.284  1.703   -0.857
H24   -1.160  3.071   -0.986
H25   0.762   1.669   -0.695
H26   1.513   1.478   1.460
H27   1.225   0.771   3.814
H28   -2.613  -0.863  2.847
H29   -2.330  -0.161  0.508

SMILES: COC(=O)[C@@H]1C(=O)OC[C@H]1c1ccc(C#N)cc1


atom  x (Å)   y (Å)   z (Å)
C1    1.096   0.082   -3.758
C2    1.847   -0.069  -2.598
C3    1.337   0.357   -1.376
C4    0.073   0.940   -1.292
C5    -0.495  1.371   0.035
C6    -1.555  0.419   0.542
C7    -1.839  0.328   2.016
C8    -1.192  -0.829  1.301
C9    0.217   -1.251  1.560
C10   0.584   -1.812  2.907
C11   1.151   -0.493  2.462
C12   -0.668  1.091   -2.464
C13   -0.164  0.666   -3.688
H14   1.491   -0.246  -4.709
H15   2.831   -0.515  -2.643
H16   1.924   0.241   -0.474
H17   -0.935  2.367   -0.062
H18   0.309   1.447   0.765
H19   -2.410  0.324   -0.115
H20   -1.220  0.932   2.665
H21   -2.862  0.217   2.345
H22   -1.853  -1.667  1.119
H23   0.693   -1.733  0.716
H24   1.242   -2.666  2.950
H25   -0.184  -1.782  3.666
H26   2.193   -0.460  2.182
H27   0.789   0.395   2.956
H28   -1.649  1.551   -2.419
H29   -0.752  0.794   -4.586

SMILES: c1ccc(C[C@@H]2C[C@@H]2C2CC2)cc1


atom  x (Å)   y (Å)   z (Å)
O1    2.787   1.374   -0.241
C2    2.557   0.338   0.305
O3    3.385   -0.198  1.235
C4    2.869   -1.451  1.701
C5    1.384   -1.419  1.382
Br6   0.411   -0.512  2.800
C7    1.381   -0.609  0.086
C8    0.079   0.000   -0.346
C9    -0.240  1.332   -0.096
C10   -1.482  1.836   -0.457
C11   -2.394  0.989   -1.065
N12   -3.713  1.515   -1.437
O13   -3.935  2.696   -1.218
O14   -4.509  0.737   -1.943
C15   -2.105  -0.339  -1.335
C16   -0.856  -0.823  -0.976
H17   3.356   -2.260  1.151
H18   3.090   -1.535  2.759
H19   0.936   -2.402  1.293
H20   1.719   -1.298  -0.697
H21   0.482   1.983   0.372
H22   -1.749  2.865   -0.272
H23   -2.843  -0.962  -1.815
H24   -0.611  -1.857  -1.184

SMILES: O=C1OC[C@@H](Br)[C@H]1c1ccc([N+](=O)[O-])cc1


atom  x (Å)   y (Å)   z (Å)
C1    1.464   0.760   -2.087
S2    1.805   0.828   -0.331
O3    0.806   1.752   0.257
C4    1.298   -0.876  0.068
S5    -0.365  -1.390  -0.368
C6    -1.317  -0.954  1.110
C7    -1.919  0.433   1.045
Cl8   -2.922  0.699   2.506
H9    1.696   1.746   -2.482
H10   0.411   0.529   -2.227
H11   2.103   0.011   -2.552
H12   2.002   -1.531  -0.446
H13   1.450   -0.978  1.142
H14   -0.677  -1.062  1.986
H15   -2.104  -1.702  1.176
H16   -1.154  1.200   1.017
H17   -2.576  0.534   0.187

SMILES: C[S@@](=O)CSCCCl


atom  x (Å)   y (Å)   z (Å)
C1    -1.137  2.010   -1.850
C2    -1.610  1.928   -0.403
C3    -0.949  0.837   0.440
C4    -1.235  -0.572  -0.077
C5    -0.637  -1.634  0.842
C6    0.875   -1.436  1.000
B7    1.672   -1.806  -0.318
O8    2.879   -1.258  -0.664
O9    1.168   -2.761  -1.150
C10   1.160   -0.020  1.518
C11   0.557   1.040   0.599
H12   -1.328  1.083   -2.388
H13   -0.071  2.221   -1.915
H14   -1.661  2.809   -2.376
H15   -1.437  2.892   0.085
H16   -2.690  1.766   -0.390
H17   -1.386  0.904   1.445
H18   -2.314  -0.719  -0.173
H19   -0.810  -0.692  -1.077
H20   -0.844  -2.629  0.449
H21   -1.115  -1.564  1.824
H22   1.233   -2.152  1.751
H23   3.171   -0.582  -0.050
H24   1.759   -2.930  -1.887
H25   2.235   0.149   1.641
H26   0.727   0.090   2.516
H27   0.757   2.039   0.990
H28   1.037   0.982   -0.383

SMILES: CC[C@H]1CC[C@@H](B(O)O)CC1